**(LiBr)9 clusters by shape (from a machine-learned potential, ±1.7 kJ/mol), calculated**

| shape | neighbours per atom | length × width × height (Å) | energy above the lowest of the shapes tried (kJ/mol) |
| --- | --- | --- | --- |
| block of 2 × 3 × 3 atoms | 3.7 | 5.4 × 5.4 × 3.0 | 0 |
| stack of 3 rings of 6 atoms | 3.3 | 5.4 × 5.2 × 4.8 | 2 |

Lowest (Å):
Li (0.33, 0.20, 0.18); Br (-0.29, -0.20, 2.51); Li (0.33, 0.18, 4.85); Br (-0.30, 2.53, -0.20); Li (-0.10, 2.52, 2.52); Br (-0.30, 2.51, 5.25); Li (0.32, 4.87, 0.20); Br (-0.31, 5.24, 2.53); Li (0.31, 4.85, 4.87); Br (2.70, -0.01, -0.04); Li (2.38, 0.02, 2.51); Br (2.69, -0.04, 5.07); Li (2.37, 2.54, 0.01); Br (2.51, 2.53, 2.53); Li (2.36, 2.52, 5.04); Br (2.68, 5.09, -0.02); Li (2.36, 5.04, 2.54); Br (2.67, 5.07, 5.09)